Effects of one substituent (calculated, gas phase, 298.15 K, ±0.6 kcal/mol)

**Bond dissociation enthalpy**

| substituent | molecule | product | bond dissociation enthalpy (kcal/mol) |
| --- | --- | --- | --- |
| formyl | COC(=O)CC(=O)Nc1cccc(C=O)c1 | COC(=O)C[C]=O + [NH]c1cccc(C=O)c1 | 88.1 |
| amino | COC(=O)CC(=O)Nc1cccc(N)c1 | COC(=O)C[C]=O + [NH]c1cccc(N)c1 | 87.5 |
| isopropyl | COC(=O)CC(=O)Nc1cccc(C(C)C)c1 | COC(=O)C[C]=O + CC(C)c1cccc([NH])c1 | 87.2 |
| hydroxy | COC(=O)CC(=O)Nc1cccc(O)c1 | COC(=O)C[C]=O + [NH]c1cccc(O)c1 | 87.6 |
| fluoro | COC(=O)CC(=O)Nc1cccc(F)c1 | COC(=O)C[C]=O + [NH]c1cccc(F)c1 | 87.8 |
| hydroxymethyl | COC(=O)CC(=O)Nc1cccc(CO)c1 | COC(=O)C[C]=O + [NH]c1cccc(CO)c1 | 87.2 |
| cyano | COC(=O)CC(=O)Nc1cccc(C#N)c1 | COC(=O)C[C]=O + N#Cc1cccc([NH])c1 | 88.6 |
| bromo | COC(=O)CC(=O)Nc1cccc(Br)c1 | COC(=O)C[C]=O + [NH]c1cccc(Br)c1 | 87.7 |
| ethynyl | C#Cc1cccc(NC(=O)CC(=O)OC)c1 | C#Cc1cccc([NH])c1 + COC(=O)C[C]=O | 87.6 |
| methylsulfonyl | COC(=O)CC(=O)Nc1cccc(S(C)(=O)=O)c1 | COC(=O)C[C]=O + CS(=O)(=O)c1cccc([NH])c1 | 88.6 |
| methoxy | COC(=O)CC(=O)Nc1cccc(OC)c1 | COC(=O)C[C]=O + COc1cccc([NH])c1 | 87.1 |
| methoxycarbonyl | COC(=O)CC(=O)Nc1cccc(C(=O)OC)c1 | COC(=O)C[C]=O + COC(=O)c1cccc([NH])c1 | 87.9 |
| trifluoromethyl | COC(=O)CC(=O)Nc1cccc(C(F)(F)F)c1 | COC(=O)C[C]=O + [NH]c1cccc(C(F)(F)F)c1 | 88.2 |
| acetyl | COC(=O)CC(=O)Nc1cccc(C(C)=O)c1 | COC(=O)C[C]=O + CC(=O)c1cccc([NH])c1 | 87.8 |
| vinyl | C=Cc1cccc(NC(=O)CC(=O)OC)c1 | C=Cc1cccc([NH])c1 + COC(=O)C[C]=O | 87.4 |
| tert-butyl | COC(=O)CC(=O)Nc1cccc(C(C)(C)C)c1 | COC(=O)C[C]=O + CC(C)(C)c1cccc([NH])c1 | 87.1 |
| carbamoyl | COC(=O)CC(=O)Nc1cccc(C(N)=O)c1 | COC(=O)C[C]=O + [NH]c1cccc(C(N)=O)c1 | 88.2 |
| chloro | COC(=O)CC(=O)Nc1cccc(Cl)c1 | COC(=O)C[C]=O + [NH]c1cccc(Cl)c1 | 87.7 |
| H | COC(=O)CC(=O)Nc1ccccc1 | COC(=O)C[C]=O + [NH]c1ccccc1 | 87.1 |
| acetoxy | COC(=O)CC(=O)Nc1cccc(OC(C)=O)c1 | COC(=O)C[C]=O + CC(=O)Oc1cccc([NH])c1 | 87.5 |

**Hydrogenation of the C=O bond with [H][H]**

| substituent | molecule | product | reaction enthalpy (kcal/mol) |
| --- | --- | --- | --- |
| carboxy | CSCC(=O)c1cccc(C(=O)O)c1 | CSCC(O)c1cccc(C(=O)O)c1 | -14.9 |
| fluoro | CSCC(=O)c1cccc(F)c1 | CSCC(O)c1cccc(F)c1 | -14.3 |
| aminomethyl | CSCC(=O)c1cccc(CN)c1 | CSCC(O)c1cccc(CN)c1 | -14.0 |
| carbamoyl | CSCC(=O)c1cccc(C(N)=O)c1 | CSCC(O)c1cccc(C(N)=O)c1 | -14.7 |
| ethynyl | C#Cc1cccc(C(=O)CSC)c1 | C#Cc1cccc(C(O)CSC)c1 | -14.7 |
| trifluoromethyl | CSCC(=O)c1cccc(C(F)(F)F)c1 | CSCC(O)c1cccc(C(F)(F)F)c1 | -15.1 |
| H | CSCC(=O)c1ccccc1 | CSCC(O)c1ccccc1 | -14.2 |
| cyano | CSCC(=O)c1cccc(C#N)c1 | CSCC(O)c1cccc(C#N)c1 | -15.2 |
| isopropyl | CSCC(=O)c1cccc(C(C)C)c1 | CSCC(O)c1cccc(C(C)C)c1 | -13.9 |
| benzyl | CSCC(=O)c1cccc(Cc2ccccc2)c1 | CSCC(O)c1cccc(Cc2ccccc2)c1 | -13.7 |
| tert-butyl | CSCC(=O)c1cccc(C(C)(C)C)c1 | CSCC(O)c1cccc(C(C)(C)C)c1 | -13.9 |
| amino | CSCC(=O)c1cccc(N)c1 | CSCC(O)c1cccc(N)c1 | -14.1 |
| hydroxymethyl | CSCC(=O)c1cccc(CO)c1 | CSCC(O)c1cccc(CO)c1 | -13.7 |
| acetoxy | CSCC(=O)c1cccc(OC(C)=O)c1 | CSCC(O)c1cccc(OC(C)=O)c1 | -14.0 |
| methylsulfonyl | CSCC(=O)c1cccc(S(C)(=O)=O)c1 | CSCC(O)c1cccc(S(C)(=O)=O)c1 | -15.0 |
| cyclopropyl | CSCC(=O)c1cccc(C2CC2)c1 | CSCC(O)c1cccc(C2CC2)c1 | -12.7 |
| bromo | CSCC(=O)c1cccc(Br)c1 | CSCC(O)c1cccc(Br)c1 | -14.9 |
| phenyl | CSCC(=O)c1cccc(-c2ccccc2)c1 | CSCC(O)c1cccc(-c2ccccc2)c1 | -13.7 |
| ethyl | CCc1cccc(C(=O)CSC)c1 | CCc1cccc(C(O)CSC)c1 | -14.1 |
| hydroxy | CSCC(=O)c1cccc(O)c1 | CSCC(O)c1cccc(O)c1 | -14.4 |

**Proton affinity**

| substituent | molecule | product | proton affinity (kcal/mol) |
| --- | --- | --- | --- |
| tert-butyl | COC(=O)c1ccc(C(C)(C)C)nn1 | COC(=O)c1ccc(C(C)(C)C)[nH+]n1 | 226.2 |
| cyclopropyl | COC(=O)c1ccc(C2CC2)nn1 | COC(=O)c1ccc(C2CC2)[nH+]n1 | 224.4 |
| methyl | COC(=O)c1ccc(C)nn1 | COC(=O)c1ccc(C)[nH+]n1 | 222.1 |
| hydroxymethyl | COC(=O)c1ccc(CO)nn1 | COC(=O)c1ccc(CO)[nH+]n1 | 223.4 |
| methoxy | COC(=O)c1ccc(OC)nn1 | COC(=O)c1ccc(OC)[nH+]n1 | 219.2 |
| acetoxy | COC(=O)c1ccc(OC(C)=O)nn1 | COC(=O)c1ccc(OC(C)=O)[nH+]n1 | 221.7 |
| H | COC(=O)c1cccnn1 | COC(=O)c1ccc[nH+]n1 | 217.1 |
| hydroxy | COC(=O)c1ccc(O)nn1 | COC(=O)c1ccc(O)[nH+]n1 | 214.0 |
| bromo | COC(=O)c1ccc(Br)nn1 | COC(=O)c1ccc(Br)[nH+]n1 | 213.6 |
| fluoro | COC(=O)c1ccc(F)nn1 | COC(=O)c1ccc(F)[nH+]n1 | 207.9 |
| methylthio | COC(=O)c1ccc(SC)nn1 | COC(=O)c1ccc(SC)[nH+]n1 | 220.9 |
| trifluoromethyl | COC(=O)c1ccc(C(F)(F)F)nn1 | COC(=O)c1ccc(C(F)(F)F)[nH+]n1 | 207.9 |
| cyano | COC(=O)c1ccc(C#N)nn1 | COC(=O)c1ccc(C#N)[nH+]n1 | 204.2 |
| vinyl | C=Cc1ccc(C(=O)OC)nn1 | C=Cc1ccc(C(=O)OC)n[nH+]1 | 222.0 |
| aminomethyl | COC(=O)c1ccc(CN)nn1 | COC(=O)c1ccc(CN)[nH+]n1 | 229.1 |
| mercapto | COC(=O)c1ccc(S)nn1 | COC(=O)c1ccc(S)[nH+]n1 | 216.3 |
| phenyl | COC(=O)c1ccc(-c2ccccc2)nn1 | COC(=O)c1ccc(-c2ccccc2)[nH+]n1 | 225.4 |
| chloro | COC(=O)c1ccc(Cl)nn1 | COC(=O)c1ccc(Cl)[nH+]n1 | 212.5 |
| amino | COC(=O)c1ccc(N)nn1 | COC(=O)c1ccc(N)[nH+]n1 | 223.7 |
| acetyl | COC(=O)c1ccc(C(C)=O)nn1 | COC(=O)c1ccc(C(C)=O)[nH+]n1 | 216.1 |